Bond dissociation enthalpies of CN(C)CC=[N+]=[N-], calculated (isolated molecules, 298.15 K, ±0.4 kcal/mol)

bond  radicals formed                             bond dissociation enthalpy (kcal/mol)
C-N   C[N]C + [CH2]C=[N+]=[N-]                    62.2
C-H   CN(C)[CH]C=[N+]=[N-] + hydrogen atom, [H]   67.7
C-C   [CH2]N(C)C + [CH]=[N+]=[N-]                 78.8
C-N   methyl radical, [CH3] + C[N]CC=[N+]=[N-]    80.2
C-H   [CH2]N(C)CC=[N+]=[N-] + hydrogen atom, [H]  92.4
C-H   CN(C)C[C]=[N+]=[N-] + hydrogen atom, [H]    95.5